Computed bond dissociation enthalpies (gas phase, 298.15 K, ±2 kJ/mol):

**C=CC(SC=CO)c1ccc(C#N)cc1**

| bond | radicals formed | bond dissociation enthalpy (kJ/mol) |
| --- | --- | --- |
| C-C | vinyl radical ([CH]=C) + N#Cc1ccc([CH]SC=CO)cc1 | 351 |
| C-S | C=C[CH]c1ccc(C#N)cc1 + OC=C[S] | 158 |
| C-S | C=CC([S])c1ccc(C#N)cc1 + [CH]=CO | 383 |
| C-O | [CH]=CSC(C=C)c1ccc(C#N)cc1 + hydroxyl radical ([OH]) | 471 |
| C-C | C=C[CH]SC=CO + N#Cc1cc[c]cc1 | 358 |
| C-C | C=CC(SC=CO)c1cc[c]cc1 + [C]#N | 560 |
| C-H | [CH]=CC(SC=CO)c1ccc(C#N)cc1 + hydrogen atom ([H]) | 468 |
| C-H | C=[C]C(SC=CO)c1ccc(C#N)cc1 + hydrogen atom ([H]) | 458 |
| C-H | C=C[C](SC=CO)c1ccc(C#N)cc1 + hydrogen atom ([H]) | 323 |
| C-H | C=CC(S[C]=CO)c1ccc(C#N)cc1 + hydrogen atom ([H]) | 445 |
| C-H | C=CC(SC=[C]O)c1ccc(C#N)cc1 + hydrogen atom ([H]) | 467 |
| O-H | C=CC(SC=C[O])c1ccc(C#N)cc1 + hydrogen atom ([H]) | 339 |
| C-H | C=CC(SC=CO)c1[c]cc(C#N)cc1 + hydrogen atom ([H]) | 474 |
| C-H | C=CC(SC=CO)c1c[c]c(C#N)cc1 + hydrogen atom ([H]) | 479 |

**C=CC(SC=COC(C)=O)S(C)(=O)=O**

| bond | radicals formed | bond dissociation enthalpy (kJ/mol) |
| --- | --- | --- |
| C-C | vinyl radical ([CH]=C) + CC(=O)OC=CS[CH]S(C)(=O)=O | 385 |
| C-S | C=C[CH]S(C)(=O)=O + CC(=O)OC=C[S] | 211 |
| C-S | C=CC([S])S(C)(=O)=O + [CH]=COC(C)=O | 374 |
| C-O | [CH]=CSC(C=C)S(C)(=O)=O + CC([O])=O | 415 |
| C-O | C=CC(SC=C[O])S(C)(=O)=O + acetyl radical (C[C]=O) | 282 |
| C-C | C=CC(SC=CO[C]=O)S(C)(=O)=O + methyl radical ([CH3]) | 400 |
| C-S | C=C[CH]SC=COC(C)=O + C[S](=O)=O | 221 |
| C-S | C=CC(SC=COC(C)=O)[S](=O)=O + methyl radical ([CH3]) | 299 |
| C-H | [CH]=CC(SC=COC(C)=O)S(C)(=O)=O + hydrogen atom ([H]) | 468 |
| C-H | C=[C]C(SC=COC(C)=O)S(C)(=O)=O + hydrogen atom ([H]) | 456 |
| C-H | C=C[C](SC=COC(C)=O)S(C)(=O)=O + hydrogen atom ([H]) | 355 |
| C-H | C=CC(S[C]=COC(C)=O)S(C)(=O)=O + hydrogen atom ([H]) | 447 |
| C-H | C=CC(SC=[C]OC(C)=O)S(C)(=O)=O + hydrogen atom ([H]) | 469 |
| C-H | [CH2]C(=O)OC=CSC(C=C)S(C)(=O)=O + hydrogen atom ([H]) | 411 |
| C-H | [CH2]S(=O)(=O)C(C=C)SC=COC(C)=O + hydrogen atom ([H]) | 436 |